**Computed conformers (gas phase, atoms numbered as in the SMILES, hydrogens last, ±0.004 eV)**

**CC(=O)O[C@@H]1CCN(CO)C1**

conformer: shape | ΔE (eV)
- 1: C1-C2-O4-C5 179°; C2-O4-C5-C6 -75°; C7-N8-C9-O10 -51°; N8-C9-O10-H22 -61° | 0.000
- 2: C1-C2-O4-C5 180°; C2-O4-C5-C6 -175°; C7-N8-C9-O10 69°; N8-C9-O10-H22 54° | 0.010
- 3: C1-C2-O4-C5 -180°; C2-O4-C5-C6 -175°; C7-N8-C9-O10 -60°; N8-C9-O10-H22 -79° | 0.011
- 4: C1-C2-O4-C5 179°; C2-O4-C5-C6 -169°; C7-N8-C9-O10 59°; N8-C9-O10-H22 80° | 0.018
- 5: C1-C2-O4-C5 180°; C2-O4-C5-C6 -173°; C7-N8-C9-O10 172°; N8-C9-O10-H22 -53° | 0.025

**C#CCNC(=O)CCc1ccccc1**

- 1: C2-C3-N4-C5 180°; C3-N4-C5-O6 9°; N4-C5-C7-C8 108°; C5-C7-C8-C9 -60°; C7-C8-C9-C10 94° | 0.000
- 2: C2-C3-N4-C5 178°; C3-N4-C5-O6 -8°; N4-C5-C7-C8 -112°; C5-C7-C8-C9 62°; C7-C8-C9-C10 -91° | 0.000
- 3: C2-C3-N4-C5 -109°; C3-N4-C5-O6 -8°; N4-C5-C7-C8 -120°; C5-C7-C8-C9 66°; C7-C8-C9-C10 -86° | 0.008
- 4: C2-C3-N4-C5 87°; C3-N4-C5-O6 7°; N4-C5-C7-C8 92°; C5-C7-C8-C9 -69°; C7-C8-C9-C10 -76° | 0.034

**Nc1ccc(CSC(=O)Cc2ccccc2)cc1**

- 1: H19-N1-C2-C3 -27°; C4-C5-C6-S7 -89°; C5-C6-S7-C8 89°; C6-S7-C8-O9 6°; S7-C8-C10-C11 96° | 0.000
- 2: H19-N1-C2-C3 -156°; C4-C5-C6-S7 80°; C5-C6-S7-C8 -92°; C6-S7-C8-O9 -7°; S7-C8-C10-C11 -104° | 0.001
- 3: H19-N1-C2-C3 156°; C4-C5-C6-S7 84°; C5-C6-S7-C8 84°; C6-S7-C8-O9 8°; S7-C8-C10-C11 91° | 0.002
- 4: H19-N1-C2-C3 157°; C4-C5-C6-S7 94°; C5-C6-S7-C8 89°; C6-S7-C8-O9 7°; S7-C8-C10-C11 94° | 0.003
- 5: H19-N1-C2-C3 -26°; C4-C5-C6-S7 114°; C5-C6-S7-C8 -66°; C6-S7-C8-O9 -22°; S7-C8-C10-C11 -84° | 0.008

**CSc1cc(Cl)cc(P(C)C)c1**

- 1: C1-S2-C3-C4 -2°; C7-C8-P9-C10 167° | 0.000
- 2: C1-S2-C3-C4 -179°; C7-C8-P9-C10 53° | 0.000
- 3: C1-S2-C3-C4 -180°; C7-C8-P9-C10 95° | 0.005
- 4: C1-S2-C3-C4 -121°; C7-C8-P9-C10 132° | 0.061